## Conformers, calculated (gas phase, atoms numbered as in the SMILES, hydrogens last, machine-learned potential, ±0.4 kJ/mol)

### CC(C)[C@H]1CN(CO)CCO1

conformer	shape	energy above the lowest (kJ/mol)
1	C1-C2-C4-C5 -178°; C5-N6-C7-O8 67°; N6-C7-O8-H24 -75°; C2 on C4 equatorial; C7 on N6 equatorial	0.0
2	C1-C2-C4-C5 -64°; C5-N6-C7-O8 -169°; N6-C7-O8-H24 53°; C2 on C4 equatorial; C7 on N6 equatorial	1.3
3	C1-C2-C4-C5 66°; C5-N6-C7-O8 -169°; N6-C7-O8-H24 54°; C2 on C4 equatorial; C7 on N6 equatorial	2.1
4	C1-C2-C4-C5 66°; C5-N6-C7-O8 63°; N6-C7-O8-H24 -178°; C2 on C4 equatorial; C7 on N6 equatorial	6.5
5	C1-C2-C4-C5 61°; C5-N6-C7-O8 170°; N6-C7-O8-H24 -55°; C2 on C4 axial; C7 on N6 equatorial	8.3

### CC(C)[C@H]1CN(Cl)CCO1

conformer	shape	energy above the lowest (kJ/mol)
1	C1-C2-C4-C5 -179°; C2 on C4 equatorial; Cl7 on N6 equatorial	0.0
2	C1-C2-C4-C5 65°; C2 on C4 equatorial; Cl7 on N6 equatorial	2.2
3	C1-C2-C4-C5 60°; C2 on C4 axial; Cl7 on N6 equatorial	8.9
4	C1-C2-C4-C5 -63°; C2 on C4 equatorial; Cl7 on N6 axial	9.2
5	C1-C2-C4-C5 176°; C2 on C4 axial; Cl7 on N6 equatorial	22.9

### CC(C)[C@H]1CN(S(C)(=O)=O)CCO1

conformer	shape	energy above the lowest (kJ/mol)
1	C1-C2-C4-C5 -178°; C5-N6-S7-C8 70°; C2 on C4 equatorial; S7 on N6 equatorial	0.0
2	C1-C2-C4-C5 -179°; C5-N6-S7-C8 -85°; C2 on C4 equatorial; S7 on N6 equatorial	6.8
3	C1-C2-C4-C5 179°; C5-N6-S7-C8 -142°; C2 on C4 equatorial; S7 on N6 equatorial	7.1
4	C1-C2-C4-C5 67°; C5-N6-S7-C8 -85°; C2 on C4 equatorial; S7 on N6 equatorial	9.3
5	C1-C2-C4-C5 66°; C5-N6-S7-C8 -143°; C2 on C4 equatorial; S7 on N6 equatorial	9.6

### CC(C)[C@H]1CN(S)CCO1

conformer	shape	energy above the lowest (kJ/mol)
1	C1-C2-C4-C5 180°; C5-N6-S7-H21 64°; C2 on C4 equatorial; S7 on N6 equatorial	0.0
2	C1-C2-C4-C5 65°; C5-N6-S7-H21 64°; C2 on C4 equatorial; S7 on N6 equatorial	2.7
3	C1-C2-C4-C5 56°; C5-N6-S7-H21 -118°; C2 on C4 equatorial; S7 on N6 equatorial	10.8
4	C1-C2-C4-C5 -59°; C5-N6-S7-H21 -118°; C2 on C4 equatorial; S7 on N6 equatorial	13.4